Calculated bonds broken and formed (gas phase, 298.15 K, bond dissociation enthalpies in kcal/mol, from a machine-learned potential, ±0.5 kcal/mol)

CCc1ccc(C#N)o1 + N (ammonia) → CN (methylamine) + Cc1ccc(C#N)o1: ΔH 10.7 kcal/mol
  broken: C-C in CCc1ccc(C#N)o1 74.8, N-H in N (ammonia) 107.2
  formed: C-N in CN (methylamine) 84.2, C-H in Cc1ccc(C#N)o1 87.1